## Reaction energies (calculated, gas phase, 298.15 K, machine-learned potential, ±0.6 kcal/mol)

reaction	type	reaction enthalpy (kcal/mol)	ΔG (kcal/mol)	log10 K
COC(=O)CC(O)CS + C → CCC(=O)OC + OCCS	exchange of groups with methane	7.4	4.7	-3.5